A distorted molecule: calculated positions (Å) and forces (eV/Å, ±0.009); atoms in the order of the SMILES, hydrogens last

CC(=O)CC[SiH2]c1ccc(N)cc1:

Energy above the relaxed shape: 0.454 eV

Positions:
C1 2.742 0.902 0.498
C2 2.080 -0.342 1.026
O3 1.704 -0.407 2.076
C4 1.914 -1.489 0.059
C5 1.056 -2.622 0.611
Si6 -0.694 -2.099 1.094
C7 -1.169 -0.511 0.243
C8 -1.049 0.736 0.870
C9 -1.354 1.917 0.208
C10 -1.794 1.893 -1.117
N11 -2.046 3.081 -1.804
C12 -1.923 0.659 -1.758
C13 -1.618 -0.515 -1.084
H14 3.029 1.547 1.322
H15 2.022 1.425 -0.134
H16 3.607 0.659 -0.118
H17 1.493 -1.082 -0.865
H18 2.920 -1.837 -0.200
H19 0.991 -3.417 -0.134
H20 1.536 -3.050 1.494
H21 -1.626 -3.156 0.633
H22 -0.842 -1.951 2.553
H23 -0.705 0.788 1.895
H24 -1.253 2.868 0.719
H25 -2.686 2.987 -2.575
H26 -2.291 3.858 -1.214
H27 -2.266 0.623 -2.786
H28 -1.741 -1.457 -1.607

Forces:
C1 0.208 0.209 -0.425
C2 3.151 0.530 -8.875
O3 -3.515 -0.610 9.851
C4 0.130 -0.160 -0.521
C5 0.013 0.040 0.046
Si6 -0.008 -0.038 -0.060
C7 -0.003 -0.006 0.029
C8 0.007 0.016 0.002
C9 -0.016 0.023 -0.017
C10 0.001 0.018 0.011
N11 -0.018 -0.020 -0.009
C12 -0.007 -0.009 -0.018
C13 0.000 -0.012 -0.022
H14 0.011 0.002 0.018
H15 0.018 0.009 -0.005
H16 0.025 0.049 -0.023
H17 0.003 -0.042 -0.018
H18 -0.024 -0.015 -0.028
H19 -0.002 0.009 0.022
H20 -0.008 -0.012 -0.024
H21 -0.003 0.007 0.014
H22 0.004 0.013 0.015
H23 -0.005 -0.004 0.002
H24 0.004 -0.018 -0.007
H25 0.022 0.005 0.022
H26 0.003 -0.007 -0.005
H27 0.006 0.007 0.019
H28 0.004 0.015 0.006